Conformers, computed (isolated molecules, atoms numbered as in the SMILES, hydrogens last, from a machine-learned potential, ±0.004 eV):

CP(C)/C=C(\O)CCF

conformer	shape	energy above the lowest (eV)
1	C1-P2-C4-C5 130°; C4-C5-O6-H17 1°; C4-C5-C7-C8 -118°; C5-C7-C8-F9 66°	0.000
2	C1-P2-C4-C5 130°; C4-C5-O6-H17 -1°; C4-C5-C7-C8 -116°; C5-C7-C8-F9 -179°	0.010
3	C1-P2-C4-C5 129°; C4-C5-O6-H17 1°; C4-C5-C7-C8 6°; C5-C7-C8-F9 -69°	0.034
4	C1-P2-C4-C5 129°; C4-C5-O6-H17 0°; C4-C5-C7-C8 0°; C5-C7-C8-F9 180°	0.047

CP(C)/C=C(/O)CCN

conformer	shape	energy above the lowest (eV)
1	C1-P2-C4-C5 -132°; C4-C5-O6-H17 -169°; C4-C5-C7-C8 131°; C5-C7-C8-N9 68°; C7-C8-N9-H22 74°; hydrogen bond O6-H···N9 1.84 Å	0.000
2	C1-P2-C4-C5 -124°; C4-C5-O6-H17 -1°; C4-C5-C7-C8 101°; C5-C7-C8-N9 -64°; C7-C8-N9-H22 -57°	0.132
3	C1-P2-C4-C5 -142°; C4-C5-O6-H17 3°; C4-C5-C7-C8 -102°; C5-C7-C8-N9 67°; C7-C8-N9-H22 63°	0.157